## Vibrations (computed, isolated molecules, harmonic)

### CN(C)[C@@](N)(O)CC(F)F, C5H12F2N2O

Vibrational wavenumbers, cm⁻¹: 52, 80, 125, 151, 214, 235, 247, 302, 333, 344, 388, 399, 412, 430, 475, 541, 557, 561, 590, 791, 839, 892, 918, 1004, 1027, 1071, 1084, 1127, 1147, 1152, 1171, 1198, 1227, 1263, 1293, 1314, 1344, 1403, 1431, 1441, 1450, 1470, 1474, 1498, 1512, 1517, 1532, 1648, 2967, 2970, 3081, 3090, 3091, 3134, 3150, 3160, 3174, 3516, 3620, 3802
Zero-point energy: 487.1 kJ/mol
Entropy at 298.15 K (vibrations below 60 cm^-1 counted as 60): 428.8 J/(mol K)
Rotational constants (GHz): 2.132, 0.808, 0.760

### CC(C)[C@@H](N)C(=O)OCO, C6H13NO3

Vibrational wavenumbers, cm⁻¹: 40, 62, 84, 152, 181, 185, 215, 237, 262, 284, 312, 361, 386, 402, 532, 582, 597, 691, 772, 844, 877, 928, 940, 959, 977, 1005, 1072, 1082, 1106, 1134, 1178, 1208, 1222, 1262, 1308, 1320, 1375, 1376, 1407, 1413, 1423, 1431, 1461, 1492, 1502, 1513, 1521, 1522, 1675, 1768, 3034, 3038, 3055, 3067, 3075, 3109, 3110, 3116, 3130, 3178, 3507, 3585, 3798
Zero-point energy: 523.0 kJ/mol
Entropy at 298.15 K (vibrations below 60 cm^-1 counted as 60): 442.1 J/(mol K)
Rotational constants (GHz): 2.252, 0.797, 0.737